**Bonds broken and formed (computed, gas phase, 298.15 K, bond dissociation enthalpies in kJ/mol, ±2 kJ/mol)**

N#CC(O)CC(N)=O + N → NN + N#CC(O)CC=O; broken N-C in N#CC(O)CC(N)=O 428.1, N-H in N 448.6; formed N-N in NN 273.5, C-H in N#CC(O)CC=O 380.1; ΔH 876.7 - 653.6 = 223.1 kJ/mol

O=COC(F)(F)F + C → CC(=O)OC(F)(F)F + [H][H]; broken C-H in O=COC(F)(F)F 412.0, C-H in C 438.0; formed C-C in CC(=O)OC(F)(F)F 397.6, H-H in [H][H] 435.4; ΔH 850.0 - 833.0 = 17.0 kJ/mol

C#CC1CCN(C#N)CC1 + [H][H] → N#CN1CCCCC1 + C#C; broken C-C in C#CC1CCN(C#N)CC1 518.5, H-H in [H][H] 435.4; formed C-H in N#CN1CCCCC1 415.8, C-H in C#C 557.2; ΔH 953.9 - 973.0 = -19.1 kJ/mol

Nc1cccnc1C(=O)O + CCl → C + Nc1cc(Cl)cnc1C(=O)O; broken H-C in Nc1cccnc1C(=O)O 474.5, C-Cl in CCl 349.7; formed H-C in C 438.0, C-Cl in Nc1cc(Cl)cnc1C(=O)O 403.7; ΔH 824.2 - 841.7 = -17.5 kJ/mol